# Reaction energies, computed (isolated molecules, 298.15 K, ±0.03 eV)

reaction	type	reaction enthalpy (eV)	ΔG (eV)
N=C(C=O)Cc1ccccc1 + ClCl (chlorine) = N=C(C=O)Cc1cccc(Cl)c1 + Cl (hydrogen chloride)	chlorination of the aromatic ring	-1.260	-1.231
N=C(C=O)Cc1ccccc1 + CN (methylamine) = CN=CC(=N)Cc1ccccc1 + O (water)	imine formation with methylamine	-0.318	-0.253
N=C(C=O)Cc1ccccc1 + C#N (hydrogen cyanide) = N#CC(O)C(=N)Cc1ccccc1	addition of hydrogen cyanide to the carbonyl group	-0.650	-0.155
N=C(C=O)Cc1ccccc1 + C (methane) = CCc1ccccc1 (ethylbenzene) + N=CC=O	exchange of groups with methane	0.432	0.330
CSCC(=N)B(O)O + C (methane) = CC(=N)B(O)O + CSC (dimethyl sulfide)	exchange of groups with methane	0.139	0.047
CSCC(=N)B(O)O + ClCl (chlorine) = N=C(CSCCl)B(O)O + Cl (hydrogen chloride)	chlorination of a saturated carbon	-1.115	-1.078
CSCC(=N)B(O)O + C (methane) = CCSC + N=CB(O)O	exchange of groups with methane	0.379	0.278
CSCC(=N)B(O)O + OO (hydrogen peroxide) = CS(=O)CC(=N)B(O)O + O (water)	oxidation of the sulfur atom with hydrogen peroxide	-2.373	-2.282
O=C(C=C[N+](=O)[O-])CO + CO (methanol) = COC(O)(C=C[N+](=O)[O-])CO	addition of methanol to the carbonyl group	-0.528	0.048
O=C(C=C[N+](=O)[O-])CO + C (methane) = CC(=O)C=C[N+](=O)[O-] + CO (methanol)	exchange of groups with methane	0.250	0.144
O=C(C=C[N+](=O)[O-])CO + Br (hydrogen bromide) = O=C(CO)CC(Br)[N+](=O)[O-]	addition of hydrogen bromide to the C=C bond	-0.649	-0.175
O=C(C=C[N+](=O)[O-])CO + [H][H] (hydrogen) = O=C(CO)CC[N+](=O)[O-]	hydrogenation of the C=C bond	-1.465	-1.076
C=CCc1ccn[nH]1 + O[N+](=O)[O-] (nitric acid) = C=CCc1cc([N+](=O)[O-])n[nH]1 + O (water)	nitration of the aromatic ring with nitric acid	-1.177	-1.117
C=CCc1ccn[nH]1 + O[N+](=O)[O-] (nitric acid) = C=CCc1[nH]ncc1[N+](=O)[O-] + O (water)	nitration of the aromatic ring with nitric acid	-1.276	-1.209
C=CCc1ccn[nH]1 + Br (hydrogen bromide) = CC(Br)Cc1ccn[nH]1	addition of hydrogen bromide to the C=C bond	-0.861	-0.373
C=CCc1ccn[nH]1 + ClCl (chlorine) = C=CCc1cc(Cl)n[nH]1 + Cl (hydrogen chloride)	chlorination of the aromatic ring	-1.213	-1.187
CC(=O)N(C(C)=O)C1CCC(C)CC(CO)(C(N)=O)C1 = CC(=O)N(C(C)=O)C1CCC(C)CC(C=O)(C(N)=O)C1 + [H][H] (hydrogen)	loss of hydrogen from the alcohol	1.060	0.663
CC(=O)N(C(C)=O)C1CCC(C)CC(CO)(C(N)=O)C1 + ClCl (chlorine) = CC(=O)N(C(C)=O)C1CCC(C)CC(C(N)=O)(C(O)Cl)C1 + Cl (hydrogen chloride)	chlorination of a saturated carbon	-1.292	-1.248
CC(=O)N(C(C)=O)C1CCC(C)CC(CO)(C(N)=O)C1 + C (methane) = CC (ethane) + CC(=O)N(C=O)C1CCC(C)CC(CO)(C(N)=O)C1	exchange of groups with methane	0.210	0.165
CC(=O)N(C(C)=O)C1CCC(C)CC(CO)(C(N)=O)C1 + O (water) = CC(=O)N(C(C)=O)C1CCC(C)CC(CO)(C(=O)O)C1 + N (ammonia)	hydrolysis of the C(=O)-N bond	0.212	0.189
CS(=O)(=O)c1cc(Cc2ccccc2)[nH]n1 + O[N+](=O)[O-] (nitric acid) = CS(=O)(=O)c1cc(Cc2ccc([N+](=O)[O-])cc2)[nH]n1 + O (water)	nitration of the aromatic ring with nitric acid	-1.262	-1.189
CS(=O)(=O)c1cc(Cc2ccccc2)[nH]n1 + ClCl (chlorine) = O=S(=O)(CCl)c1cc(Cc2ccccc2)[nH]n1 + Cl (hydrogen chloride)	chlorination of a saturated carbon	-1.014	-0.982
CS(=O)(=O)c1cc(Cc2ccccc2)[nH]n1 + O[N+](=O)[O-] (nitric acid) = CS(=O)(=O)c1n[nH]c(Cc2ccccc2)c1[N+](=O)[O-] + O (water)	nitration of the aromatic ring with nitric acid	-1.024	-0.938
CS(=O)(=O)c1cc(Cc2ccccc2)[nH]n1 + ClCl (chlorine) = CS(=O)(=O)c1cc(Cc2ccc(Cl)cc2)[nH]n1 + Cl (hydrogen chloride)	chlorination of the aromatic ring	-1.245	-1.213
N#CC#Cc1ccccc1 + ClCl (chlorine) = N#CC#Cc1ccc(Cl)cc1 + Cl (hydrogen chloride)	chlorination of the aromatic ring	-1.245	-1.219
N#CC#Cc1ccccc1 + C (methane) = C#CC#N (cyanoacetylene) + Cc1ccccc1 (toluene)	exchange of groups with methane	0.449	0.384
N#CC#Cc1ccccc1 + O (water) = NC(=O)C#Cc1ccccc1	addition of water to the C≡N bond	-0.677	-0.239
N#CC#Cc1ccccc1 + C (methane) = C#N (hydrogen cyanide) + CC#Cc1ccccc1 (propynylbenzene)	exchange of groups with methane	0.272	0.203
O=C(O)c1cccnc1OO + ClCl (chlorine) = O=C(O)c1c(Cl)ccnc1OO + Cl (hydrogen chloride)	chlorination of the aromatic ring	-1.048	-1.042
O=C(O)c1cccnc1OO + C (methane) = Cc1cccnc1OO + O=CO (formic acid)	exchange of groups with methane	0.178	0.078
O=C(O)c1cccnc1OO + CO (methanol) = COC(=O)c1cccnc1OO + O (water)	esterification with methanol	-0.238	-0.182
O=C(O)c1cccnc1OO + CSC (dimethyl sulfide) = O=C(O)c1cccnc1O + CS(C)=O (dimethyl sulfoxide)	oxidation of dimethyl sulfide by the hydroperoxide	-2.351	-2.322